Computed reaction enthalpies from bond strengths (gas phase, 298.15 K, bond dissociation enthalpies in kJ/mol, ±1.9 kJ/mol):

COC(=O)C1C=CC1 + [H][H] (hydrogen) → O=C(O)C1C=CC1 + C (methane); broken O-C in COC(=O)C1C=CC1 365.5, H-H in [H][H] (hydrogen) 435.4; formed O-H in O=C(O)C1C=CC1 457.3, C-H in C (methane) 438.0; ΔH 800.9 - 895.3 = -94.4 kJ/mol